## Computed bond strengths (gas phase, 298.15 K, machine-learned potential, ±2 kJ/mol)

### CC(C)(C)c1cc[nH]n1

{"bond": "C-H", "radicals_formed": "CC(C)(C)c1[c]c[nH]n1 + [H]", "bond_dissociation_enthalpy_kj_per_mol": 502.2}
{"bond": "C-H", "radicals_formed": "CC(C)(C)c1c[c][nH]n1 + [H]", "bond_dissociation_enthalpy_kj_per_mol": 498.2}
{"bond": "C-C", "radicals_formed": "C[C](C)C + [c]1cc[nH]n1", "bond_dissociation_enthalpy_kj_per_mol": 441.8}
{"bond": "N-H", "radicals_formed": "CC(C)(C)C1=N[N]C=C1 + [H]", "bond_dissociation_enthalpy_kj_per_mol": 439.4}
{"bond": "C-H", "radicals_formed": "[CH2]C(C)(C)c1cc[nH]n1 + [H]", "bond_dissociation_enthalpy_kj_per_mol": 428.6}
{"bond": "C-C", "radicals_formed": "[CH3] + C[C](C)c1cc[nH]n1", "bond_dissociation_enthalpy_kj_per_mol": 324.1}

### CC(C)(C)c1ccn[nH]1

{"bond": "C-H", "radicals_formed": "CC(C)(C)c1[c]cn[nH]1 + [H]", "bond_dissociation_enthalpy_kj_per_mol": 502.3}
{"bond": "C-H", "radicals_formed": "CC(C)(C)c1c[c]n[nH]1 + [H]", "bond_dissociation_enthalpy_kj_per_mol": 489.4}
{"bond": "C-C", "radicals_formed": "C[C](C)C + [c]1ccn[nH]1", "bond_dissociation_enthalpy_kj_per_mol": 449.5}
{"bond": "N-H", "radicals_formed": "CC(C)(C)C1=CC=N[N]1 + [H]", "bond_dissociation_enthalpy_kj_per_mol": 437.9}
{"bond": "C-H", "radicals_formed": "[CH2]C(C)(C)c1ccn[nH]1 + [H]", "bond_dissociation_enthalpy_kj_per_mol": 426.9}
{"bond": "C-C", "radicals_formed": "[CH3] + C[C](C)c1ccn[nH]1", "bond_dissociation_enthalpy_kj_per_mol": 318.0}

### CC(C)c1cc(C(N)=O)[nH]n1

{"bond": "C-H", "radicals_formed": "CC(C)c1[c]c(C(N)=O)[nH]n1 + [H]", "bond_dissociation_enthalpy_kj_per_mol": 499.7}
{"bond": "N-H", "radicals_formed": "CC(C)c1cc(C([NH])=O)[nH]n1 + [H]", "bond_dissociation_enthalpy_kj_per_mol": 469.3}
{"bond": "C-C", "radicals_formed": "CC(C)c1c[c][nH]n1 + N[C]=O", "bond_dissociation_enthalpy_kj_per_mol": 457.7}
{"bond": "C-C", "radicals_formed": "C[CH]C + NC(=O)c1c[c]n[nH]1", "bond_dissociation_enthalpy_kj_per_mol": 450.3}
{"bond": "N-H", "radicals_formed": "CC(C)C1=N[N]C(C(N)=O)=C1 + [H]", "bond_dissociation_enthalpy_kj_per_mol": 437.4}
{"bond": "C-H", "radicals_formed": "[CH2]C(C)c1cc(C(N)=O)[nH]n1 + [H]", "bond_dissociation_enthalpy_kj_per_mol": 425.9}
{"bond": "C-N", "radicals_formed": "CC(C)c1cc([C]=O)[nH]n1 + [NH2]", "bond_dissociation_enthalpy_kj_per_mol": 421.8}
{"bond": "C-H", "radicals_formed": "C[C](C)c1cc(C(N)=O)[nH]n1 + [H]", "bond_dissociation_enthalpy_kj_per_mol": 365.7}
{"bond": "C-C", "radicals_formed": "[CH3] + C[CH]c1cc(C(N)=O)[nH]n1", "bond_dissociation_enthalpy_kj_per_mol": 329.3}